**Conformers, calculated (isolated molecules, atoms numbered as in the SMILES, hydrogens last, ±0.004 eV)**

C[C@@H](NCc1cccc(O)c1)O[C@H]1CCCN1

conformer  shape                                                                                                                          energy above the lowest (eV)
1          C1-C2-N3-C4 -75°; C2-N3-C4-C5 -175°; N3-C4-C5-C6 -134°; C8-C9-O10-H28 1°; C1-C2-O12-C13 170°                                   0.000
2          C1-C2-N3-C4 62°; C2-N3-C4-C5 165°; N3-C4-C5-C6 74°; C8-C9-O10-H28 1°; C1-C2-O12-C13 148°                                       0.051
3          C1-C2-N3-C4 -67°; C2-N3-C4-C5 90°; N3-C4-C5-C6 -145°; C8-C9-O10-H28 178°; C1-C2-O12-C13 -47°; hydrogen bond N17-H···N3 2.25 Å  0.081
4          C1-C2-N3-C4 -176°; C2-N3-C4-C5 50°; N3-C4-C5-C6 61°; C8-C9-O10-H28 177°; C1-C2-O12-C13 99°                                     0.087
5          C1-C2-N3-C4 -68°; C2-N3-C4-C5 -165°; N3-C4-C5-C6 115°; C8-C9-O10-H28 0°; C1-C2-O12-C13 -47°; hydrogen bond N17-H···N3 2.28 Å   0.092

C[C@@H](NCc1nonc1Br)[C@@H]1CCC[C@H](OC(F)(F)F)CC1

conformer  shape                                                                                            energy above the lowest (eV)
1          C1-C2-N3-C4 -149°; C2-N3-C4-C5 -81°; N3-C4-C5-N6 120°; C1-C2-C11-C12 73°; C14-C15-O16-C17 130°   0.000
2          C1-C2-N3-C4 -148°; C2-N3-C4-C5 -80°; N3-C4-C5-N6 116°; C1-C2-C11-C12 65°; C14-C15-O16-C17 135°   0.041
3          C1-C2-N3-C4 -88°; C2-N3-C4-C5 -77°; N3-C4-C5-N6 112°; C1-C2-C11-C12 -63°; C14-C15-O16-C17 170°   0.055
4          C1-C2-N3-C4 -63°; C2-N3-C4-C5 -58°; N3-C4-C5-N6 -55°; C1-C2-C11-C12 -58°; C14-C15-O16-C17 130°   0.059
5          C1-C2-N3-C4 -67°; C2-N3-C4-C5 -176°; N3-C4-C5-N6 -112°; C1-C2-C11-C12 67°; C14-C15-O16-C17 102°  0.083